Calculated proton affinities (gas phase, 298.15 K, ±2 kJ/mol)

CS(=O)(=O)c1cscc1C(F)(F)F

ion formed,atom,proton affinity (kJ/mol)
CS(=O)(=[OH+])c1cscc1C(F)(F)F,O,812

CS(=O)(=O)c1cscc1CN

ion formed,atom,proton affinity (kJ/mol)
CS(=O)(=O)c1cscc1C[NH3+],N,953

CS(=O)(=O)c1cscc1CO

ion formed,atom,proton affinity (kJ/mol)
CS(=O)(=[OH+])c1cscc1CO,O,859

CS(=O)(=O)c1cscc1F

ion formed,atom,proton affinity (kJ/mol)
CS(=O)(=[OH+])c1cscc1F,O,816

CS(=O)(=O)c1cscc1O

ion formed,atom,proton affinity (kJ/mol)
CS(=O)(=[OH+])c1cscc1O,O,817

CS(=O)(=O)c1cscc1S

ion formed,atom,proton affinity (kJ/mol)
CS(=O)(=[OH+])c1cscc1S,O,816
CS(=O)(=O)c1cscc1[SH2+],S,786

CSc1ccsc1

ion formed,atom,proton affinity (kJ/mol)
C[SH+]c1ccsc1,S,834

CSc1cscc1-c1ccccc1

ion formed,atom,proton affinity (kJ/mol)
C[SH+]c1cscc1-c1ccccc1,S,859